**Reaction energies, calculated (gas phase, 298.15 K, from a machine-learned potential, ±2 kJ/mol)**

| reaction | ΔH (kJ/mol) | Gibbs energy of reaction (kJ/mol) |
| --- | --- | --- |
| NC(=O)CS(=O)(=O)O + C (methane) ⇌ CCS(=O)(=O)O + NC=O (formamide) | 37 | 23 |
| NCS(=O)(=O)O + ClCl (chlorine) ⇌ NC(Cl)S(=O)(=O)O + Cl (hydrogen chloride) | -115 | -111 |
| O=S(=O)(O)CB(O)O + ClCl (chlorine) ⇌ O=S(=O)(O)C(Cl)B(O)O + Cl (hydrogen chloride) | -89 | -85 |
| O=S(=O)(O)CBr + Cl (hydrogen chloride) ⇌ O=S(=O)(O)CCl + Br (hydrogen bromide) | 10 | 10 |
| O=S(=O)(O)CC(F)(F)F + C (methane) ⇌ CC(F)(F)F + CS(=O)(=O)O | -27 | -34 |
| O=S(=O)(O)CC1CC1 + C (methane) ⇌ CC1CC1 (methylcyclopropane) + CS(=O)(=O)O | 17 | 8 |